Bond dissociation enthalpies, calculated (isolated molecules, 298.15 K, from a machine-learned potential, ±0.5 kcal/mol)

C=CC=C(C=O)COC:

| bond | radicals formed | bond dissociation enthalpy (kcal/mol) |
| --- | --- | --- |
| C-C | [CH]=C (vinyl radical) + [CH]=C(C=O)COC | 116.8 |
| C-H | [CH]=CC=C(C=O)COC + [H] (hydrogen atom) | 111.9 |
| C-H | C=C[C]=C(C=O)COC + [H] (hydrogen atom) | 102.4 |
| C-C | C=CC=[C]C=O + [CH2]OC | 99.7 |
| C-H | C=[C]C=C(C=O)COC + [H] (hydrogen atom) | 97.4 |
| C-C | C=CC=[C]COC + [CH]=O (formyl radical) | 97.3 |
| C-H | [CH2]OCC(C=O)=CC=C + [H] (hydrogen atom) | 96.5 |
| C-H | C=CC=C([C]=O)COC + [H] (hydrogen atom) | 90.2 |
| C-O | C=CC=C(C=O)C[O] + [CH3] (methyl radical) | 83.9 |
| C-H | C=CC=C([CH]OC)C=O + [H] (hydrogen atom) | 77.0 |
| C-O | [CH2]C(C=O)=CC=C + C[O] (methoxy radical) | 67.8 |

C=CC=C(C=O)Cc1ccccc1:

| bond | radicals formed | bond dissociation enthalpy (kcal/mol) |
| --- | --- | --- |
| C-C | [CH]=C (vinyl radical) + [CH]=C(C=O)Cc1ccccc1 | 117.5 |
| C-H | C=CC=C(C=O)Cc1cc[c]cc1 + [H] (hydrogen atom) | 112.9 |
| C-H | [CH]=CC=C(C=O)Cc1ccccc1 + [H] (hydrogen atom) | 112.6 |
| C-H | C=CC=C(C=O)Cc1c[c]ccc1 + [H] (hydrogen atom) | 112.5 |
| C-H | C=CC=C(C=O)Cc1[c]cccc1 + [H] (hydrogen atom) | 112.0 |
| C-H | C=C[C]=C(C=O)Cc1ccccc1 + [H] (hydrogen atom) | 102.4 |
| C-H | C=[C]C=C(C=O)Cc1ccccc1 + [H] (hydrogen atom) | 97.9 |
| C-C | C=CC=[C]Cc1ccccc1 + [CH]=O (formyl radical) | 96.7 |
| C-C | C=CC=[C]C=O + [CH2]c1ccccc1 (benzyl radical) | 92.4 |
| C-H | C=CC=C([C]=O)Cc1ccccc1 + [H] (hydrogen atom) | 90.8 |
| C-C | [CH2]C(C=O)=CC=C + [c]1ccccc1 (phenyl radical) | 86.5 |
| C-H | C=CC=C([CH]c1ccccc1)C=O + [H] (hydrogen atom) | 81.4 |